# Calculated reaction energies (isolated molecules, 298.15 K, ±1.8 to 4 kJ/mol)

reaction: type; ΔH (kJ/mol)
FC(F)C1COOO1 + ClCl (chlorine) ⇌ FC(F)(Cl)C1COOO1 + Cl (hydrogen chloride): chlorination of a saturated carbon; -114
FC(F)C1COOO1 + ClCl (chlorine) ⇌ FC(F)C1(Cl)COOO1 + Cl (hydrogen chloride): chlorination of a saturated carbon; -111
FC(F)C1COOO1 + C (methane) ⇌ CC1COOO1 + FCF: exchange of groups with methane; 20
FCC1COOO1 + ClCl (chlorine) ⇌ FCC1(Cl)COOO1 + Cl (hydrogen chloride): chlorination of a saturated carbon; -126
FCC1COOO1 + C (methane) ⇌ CC1COOO1 + CF (fluoromethane): exchange of groups with methane; 15
FCC1COOO1 + ClCl (chlorine) ⇌ FCC1OOOC1Cl + Cl (hydrogen chloride): chlorination of a saturated carbon; -122
N#CC1COOO1 + O (water) ⇌ NC(=O)C1COOO1: addition of water to the C≡N bond; -106
N#CC1COOO1 + ClCl (chlorine) ⇌ N#CC1OOOC1Cl + Cl (hydrogen chloride): chlorination of a saturated carbon; -109
N#CC1COOO1 + C (methane) ⇌ C#N (hydrogen cyanide) + CC1COOO1: exchange of groups with methane; 2
N#CC1COOO1 + ClCl (chlorine) ⇌ N#CC1(Cl)COOO1 + Cl (hydrogen chloride): chlorination of a saturated carbon; -106
N#Cc1ccc(C2COOO2)cc1 + O[N+](=O)[O-] (nitric acid) ⇌ N#Cc1ccc(C2COOO2)cc1[N+](=O)[O-] + O (water): nitration of the aromatic ring with nitric acid; -96
N#Cc1ccc(C2COOO2)cc1 + ClCl (chlorine) ⇌ N#Cc1ccc(C2(Cl)COOO2)cc1 + Cl (hydrogen chloride): chlorination of a saturated carbon; -124
N#Cc1ccc(C2COOO2)cc1 + ClCl (chlorine) ⇌ N#Cc1ccc(C2COOO2)cc1Cl + Cl (hydrogen chloride): chlorination of the aromatic ring; -113
N#Cc1ccc(C2COOO2)cc1 + O[N+](=O)[O-] (nitric acid) ⇌ N#Cc1ccc(C2COOO2)c([N+](=O)[O-])c1 + O (water): nitration of the aromatic ring with nitric acid; -109
N#Cc1ccc(C2COOO2)cc1 + ClCl (chlorine) ⇌ N#Cc1ccc(C2OOOC2Cl)cc1 + Cl (hydrogen chloride): chlorination of a saturated carbon; -128
N#Cc1ccc(C2COOO2)cc1 + O (water) ⇌ NC(=O)c1ccc(C2COOO2)cc1: addition of water to the C≡N bond; -75
N#Cc1ccc(C2COOO2)cc1 + C (methane) ⇌ C#N (hydrogen cyanide) + Cc1ccc(C2COOO2)cc1: exchange of groups with methane; 33
N#Cc1ccc(C2COOO2)cc1 + ClCl (chlorine) ⇌ N#Cc1ccc(C2COOO2)c(Cl)c1 + Cl (hydrogen chloride): chlorination of the aromatic ring; -120
NC1COOO1 + ClCl (chlorine) ⇌ NC1OOOC1Cl + Cl (hydrogen chloride): chlorination of a saturated carbon; -125
NC1COOO1 + ClCl (chlorine) ⇌ NC1(Cl)COOO1 + Cl (hydrogen chloride): chlorination of a saturated carbon; -122
NCC1COOO1 + ClCl (chlorine) ⇌ NC(Cl)C1COOO1 + Cl (hydrogen chloride): chlorination of a saturated carbon; -141
NCC1COOO1 + ClCl (chlorine) ⇌ NCC1(Cl)COOO1 + Cl (hydrogen chloride): chlorination of a saturated carbon; -130
NCC1COOO1 + C (methane) ⇌ CC1COOO1 + CN (methylamine): exchange of groups with methane; 19
Nc1ccc(C2COOO2)cc1 + ClCl (chlorine) ⇌ Nc1ccc(C2COOO2)cc1Cl + Cl (hydrogen chloride): chlorination of the aromatic ring; -127
Nc1ccc(C2COOO2)cc1 + O[N+](=O)[O-] (nitric acid) ⇌ Nc1ccc(C2COOO2)cc1[N+](=O)[O-] + O (water): nitration of the aromatic ring with nitric acid; -134
Nc1ccc(C2COOO2)cc1 + ClCl (chlorine) ⇌ Nc1ccc(C2OOOC2Cl)cc1 + Cl (hydrogen chloride): chlorination of a saturated carbon; -133
Nc1ccc(C2COOO2)cc1 + ClCl (chlorine) ⇌ Nc1ccc(C2COOO2)c(Cl)c1 + Cl (hydrogen chloride): chlorination of the aromatic ring; -121
Nc1ccc(C2COOO2)cc1 + ClCl (chlorine) ⇌ Nc1ccc(C2(Cl)COOO2)cc1 + Cl (hydrogen chloride): chlorination of a saturated carbon; -127
Nc1ccc(C2COOO2)cc1 + O[N+](=O)[O-] (nitric acid) ⇌ Nc1ccc(C2COOO2)c([N+](=O)[O-])c1 + O (water): nitration of the aromatic ring with nitric acid; -121
O=C(O)CC1COOO1 ⇌ CC1COOO1 + O=C=O (carbon dioxide): loss of carbon dioxide; -32
O=C(O)CC1COOO1 + ClCl (chlorine) ⇌ O=C(O)CC1OOOC1Cl + Cl (hydrogen chloride): chlorination of a saturated carbon; -122
O=C(O)CC1COOO1 + CN (methylamine) ⇌ CNC(=O)CC1COOO1 + O (water): condensation of the acid with methylamine; -31
O=C(O)CC1COOO1 + C (methane) ⇌ CC(=O)O (acetic acid) + CC1COOO1: exchange of groups with methane; 6
O=C(O)CC1COOO1 + C (methane) ⇌ CCC1COOO1 + O=CO (formic acid): exchange of groups with methane; 36
O=C(O)CC1COOO1 + CO (methanol) ⇌ COC(=O)CC1COOO1 + O (water): esterification with methanol; -24
O=C(O)CC1COOO1 + ClCl (chlorine) ⇌ O=C(O)C(Cl)C1COOO1 + Cl (hydrogen chloride): chlorination of a saturated carbon; -98
O=CC1COOO1 + ClCl (chlorine) ⇌ O=CC1OOOC1Cl + Cl (hydrogen chloride): chlorination of a saturated carbon; -118
O=CC1COOO1 + OO (hydrogen peroxide) ⇌ O=C(O)C1COOO1 + O (water): oxidation of the C(=O)-H group with hydrogen peroxide; -362
O=CC1COOO1 + O (water) ⇌ OC(O)C1COOO1: hydration of the carbonyl group; -36
O=CC1COOO1 + C#N (hydrogen cyanide) ⇌ N#CC(O)C1COOO1: addition of hydrogen cyanide to the carbonyl group; -58
O=CC1COOO1 + CN (methylamine) ⇌ CN=CC1COOO1 + O (water): imine formation with methylamine; -29
O=CC1COOO1 + ClCl (chlorine) ⇌ O=CC1(Cl)COOO1 + Cl (hydrogen chloride): chlorination of a saturated carbon; -123
O=CC1COOO1 + NO (hydroxylamine) ⇌ ON=CC1COOO1 + O (water): oxime formation; -59
O=CC1COOO1 + C (methane) ⇌ C=O (formaldehyde) + CC1COOO1: exchange of groups with methane; 25
O=[N+]([O-])C1COOO1 + 3 [H][H] (hydrogen) ⇌ NC1COOO1 + 2 O (water): reduction of the nitro group with hydrogen; -473
O=[N+]([O-])C1COOO1 + ClCl (chlorine) ⇌ O=[N+]([O-])C1OOOC1Cl + Cl (hydrogen chloride): chlorination of a saturated carbon; -108
O=[N+]([O-])C1COOO1 + ClCl (chlorine) ⇌ O=[N+]([O-])C1(Cl)COOO1 + Cl (hydrogen chloride): chlorination of a saturated carbon; -95
O=[N+]([O-])c1ccc(C2COOO2)cc1 + 3 [H][H] (hydrogen) ⇌ Nc1ccc(C2COOO2)cc1 + 2 O (water): reduction of the nitro group with hydrogen; -463
O=[N+]([O-])c1ccc(C2COOO2)cc1 + O[N+](=O)[O-] (nitric acid) ⇌ O=[N+]([O-])c1ccc(C2COOO2)c([N+](=O)[O-])c1 + O (water): nitration of the aromatic ring with nitric acid; -110
O=[N+]([O-])c1ccc(C2COOO2)cc1 + ClCl (chlorine) ⇌ O=[N+]([O-])c1ccc(C2OOOC2Cl)cc1 + Cl (hydrogen chloride): chlorination of a saturated carbon; -128
O=[N+]([O-])c1ccc(C2COOO2)cc1 + ClCl (chlorine) ⇌ O=[N+]([O-])c1ccc(C2COOO2)c(Cl)c1 + Cl (hydrogen chloride): chlorination of the aromatic ring; -120
O=[N+]([O-])c1ccc(C2COOO2)cc1 + ClCl (chlorine) ⇌ O=[N+]([O-])c1ccc(C2(Cl)COOO2)cc1 + Cl (hydrogen chloride): chlorination of a saturated carbon; -123
O=[N+]([O-])c1ccc(C2COOO2)cc1 + ClCl (chlorine) ⇌ O=[N+]([O-])c1ccc(C2COOO2)cc1Cl + Cl (hydrogen chloride): chlorination of the aromatic ring; -92
O=[N+]([O-])c1ccc(C2COOO2)cc1 + O[N+](=O)[O-] (nitric acid) ⇌ O=[N+]([O-])c1ccc(C2COOO2)cc1[N+](=O)[O-] + O (water): nitration of the aromatic ring with nitric acid; -77
OC1COOO1 + ClCl (chlorine) ⇌ OC1(Cl)COOO1 + Cl (hydrogen chloride): chlorination of a saturated carbon; -123
OC1COOO1 ⇌ O=C1COOO1 + [H][H] (hydrogen): loss of hydrogen from the alcohol; 44
OC1COOO1 + ClCl (chlorine) ⇌ OC1OOOC1Cl + Cl (hydrogen chloride): chlorination of a saturated carbon; -118
OC1COOO1 ⇌ C1=COOO1 + O (water): loss of water; 96